Computed reaction enthalpies from bond strengths (isolated molecules, 298.15 K, bond dissociation enthalpies in kcal/mol, ±0.6 kcal/mol)

COC1CCC(c2ccc(N)cc2)CC1 + hydrogen chloride, Cl → chloromethane, CCl + Nc1ccc(C2CCC(O)CC2)cc1
Broken: C-O in COC1CCC(c2ccc(N)cc2)CC1 83.3, Cl-H in hydrogen chloride, Cl 103.0
Formed: C-Cl in chloromethane, CCl 83.6, O-H in Nc1ccc(C2CCC(O)CC2)cc1 105.7
ΔH = 186.3 - 189.3 = -3.0 kcal/mol

CC(=O)Nc1c[nH]c(C)n1 + hydrogen, [H][H] → acetaldehyde, CC=O + Cc1nc(N)c[nH]1
Broken: C-N in CC(=O)Nc1c[nH]c(C)n1 82.2, H-H in hydrogen, [H][H] 104.1
Formed: C-H in acetaldehyde, CC=O 89.1, N-H in Cc1nc(N)c[nH]1 85.4
ΔH = 186.3 - 174.5 = 11.8 kcal/mol

CCOC(=O)c1cccc(CO)c1 + hydrogen, [H][H] → water, O + CCOC(=O)c1cccc(C)c1
Broken: O-C in CCOC(=O)c1cccc(CO)c1 81.6, H-H in hydrogen, [H][H] 104.1
Formed: O-H in water, O 118.6, C-H in CCOC(=O)c1cccc(C)c1 89.9
ΔH = 185.7 - 208.5 = -22.8 kcal/mol